Tautomeric equilibria, calculated (gas phase, 298.15 K, ±1.5 kJ/mol)

tautomer A	tautomer B	ΔH (A to B) (kJ/mol)	ΔG (A to B) (kJ/mol)	B at equilibrium (%)
CSC(O)=C1CC1	CSC(=O)C1CC1	-142.2	-141.0	>99
N#CC=C(O)C1CC1	N#CCC(=O)C1CC1	-25.6	-27.5	>99
N#CCC(O)=C1CC1	N#CCC(=O)C1CC1	-89.8	-89.4	>99
OC(Br)=C1CC1	O=C(Br)C1CC1	-134.7	-129.6	>99
OC(=C(F)F)C1CC1	O=C(C(F)F)C1CC1	-80.2	-81.5	>99
OC(=C1CC1)C(F)F	O=C(C(F)F)C1CC1	-87.5	-85.3	>99
OC(=C1CO1)C1CC1	O=C(C1CC1)C1CO1	-101.9	-100.2	>99
OC(=C1CC1)C1CO1	O=C(C1CC1)C1CO1	-92.0	-91.9	>99
OCC=C(O)C1CC1	O=C(CCO)C1CC1	-57.6	-58.0	>99
OCCC(O)=C1CC1	O=C(CCO)C1CC1	-102.7	-101.5	>99
OC(CCl)=C1CC1	O=C(CCl)C1CC1	-91.5	-91.0	>99
OC(=CCl)C1CC1	O=C(CCl)C1CC1	-39.4	-41.9	>99
OC(CF)=C1CC1	O=C(CF)C1CC1	-94.9	-94.7	>99
OC(=CF)C1CC1	O=C(CF)C1CC1	-50.8	-53.6	>99